## Calculated deprotonation enthalpies (isolated molecules, 298.15 K, ±2 kJ/mol)

### CC(C)c1cc(CN)on1

ion formed: atom | deprotonation enthalpy (kJ/mol)
CC(C)c1cc(C[NH-])on1: N | 1612.2

### CC(C)c1cc(O)no1

CC(C)c1cc([O-])no1: O | 1447.5